Calculated geometry and vibrations (isolated molecules, Å, at the energy minimum)

CC(=O)N[C@@]12CCC[C@H]1N[C@H](C(C)=O)C2, C11H18N2O2:

33
CC(=O)N[C@@]12CCC[C@H]1N[C@H](C(C)=O)C2 C11H18N2O2
C -2.017 0.113 -3.161
C -1.834 -0.322 -1.726
O -2.780 -0.645 -1.026
N -0.549 -0.364 -1.290
C -0.211 -0.674 0.098
C -0.464 -2.145 0.384
C 0.723 -2.843 -0.346
C 1.806 -1.752 -0.613
C 1.299 -0.600 0.235
N 1.568 0.802 -0.056
C 0.500 1.533 0.660
C 0.996 2.200 1.930
C 0.021 3.105 2.634
O 2.122 2.017 2.341
C -0.619 0.487 0.994
H -2.858 0.798 -3.212
H -1.130 0.584 -3.580
H -2.262 -0.764 -3.758
H 0.158 0.118 -1.822
H -0.410 -2.316 1.459
H -1.436 -2.478 0.034
H 1.121 -3.655 0.259
H 0.390 -3.280 -1.286
H 2.804 -2.079 -0.329
H 1.835 -1.474 -1.666
H 1.516 -0.838 1.287
H 2.460 1.091 0.328
H 0.090 2.317 0.018
H 0.378 3.328 3.635
H -0.972 2.660 2.674
H -0.062 4.034 2.068
H -0.564 0.183 2.042
H -1.619 0.859 0.790

Vibrational wavenumbers, cm⁻¹: 40, 54, 60, 78, 87, 91, 128, 131, 170, 222, 241, 297, 311, 339, 399, 416, 466, 518, 530, 594, 596, 606, 630, 636, 662, 708, 764, 784, 837, 881, 894, 910, 944, 954, 969, 979, 1000, 1004, 1022, 1058, 1061, 1064, 1088, 1114, 1160, 1172, 1178, 1185, 1218, 1229, 1245, 1269, 1273, 1290, 1308, 1322, 1334, 1345, 1355, 1368, 1397, 1405, 1418, 1456, 1475, 1479, 1487, 1492, 1494, 1501, 1506, 1521, 1533, 1737, 1768, 2962, 3028, 3046, 3051, 3055, 3061, 3066, 3075, 3107, 3118, 3124, 3134, 3140, 3148, 3153, 3164, 3514, 3602
Zero-point energy: 179.9 kcal/mol
Entropy at 298.15 K (vibrations below 60 cm^-1 counted as 60): 519.9 J/(mol K)
Rotational constants (GHz): 0.881, 0.452, 0.363

CC(=O)N[C@@]12CCCC[C@@H]1[C@H](O)CO2, C10H17NO3:

31
CC(=O)N[C@@]12CCCC[C@@H]1[C@H](O)CO2 C10H17NO3
C -3.341 1.377 1.565
C -1.880 1.138 1.264
O -0.996 1.596 1.969
N -1.631 0.384 0.159
C -0.302 0.165 -0.431
C 0.263 1.475 -0.946
C 1.715 1.361 -1.387
C 2.557 0.762 -0.268
C 2.048 -0.633 0.069
C 0.590 -0.621 0.531
C -0.046 -2.012 0.419
O 0.752 -3.099 0.834
C -0.434 -2.069 -1.065
O -0.512 -0.714 -1.526
H -3.572 2.416 1.338
H -4.006 0.732 0.996
H -3.503 1.224 2.628
H -2.397 0.157 -0.452
H -0.379 1.809 -1.763
H 0.182 2.199 -0.134
H 1.784 0.726 -2.273
H 2.088 2.347 -1.665
H 2.495 1.399 0.618
H 3.606 0.714 -0.561
H 2.149 -1.253 -0.829
H 2.660 -1.089 0.848
H 0.515 -0.210 1.535
H -0.934 -2.062 1.043
H 1.584 -3.063 0.356
H -1.388 -2.569 -1.231
H 0.334 -2.588 -1.642

Vibrational wavenumbers, cm⁻¹: 47, 69, 81, 100, 118, 146, 197, 219, 296, 306, 317, 330, 345, 363, 436, 454, 470, 487, 528, 561, 619, 638, 662, 710, 772, 825, 855, 884, 920, 941, 964, 981, 1007, 1011, 1016, 1059, 1064, 1072, 1086, 1116, 1130, 1140, 1163, 1184, 1207, 1216, 1231, 1271, 1296, 1301, 1308, 1322, 1348, 1368, 1376, 1381, 1394, 1397, 1404, 1412, 1448, 1478, 1480, 1492, 1494, 1498, 1510, 1521, 1530, 1738, 3000, 3030, 3037, 3040, 3048, 3056, 3074, 3083, 3087, 3089, 3104, 3113, 3125, 3136, 3155, 3632, 3825
Zero-point energy: 169.8 kcal/mol
Entropy at 298.15 K (vibrations below 60 cm^-1 counted as 60): 481.3 J/(mol K)
Rotational constants (GHz): 0.901, 0.613, 0.488